A distorted molecule, calculated forces (kcal/mol/Å, ±0.2) and positions (Å). Atoms in the order of the SMILES, hydrogens last

**CC(C)COC(=O)CC(=O)OO**

Energy above the relaxed shape: 163.2 kcal/mol

atom Fx Fy Fz x y z
C1 76.6 67.3 138.7 2.209 0.960 2.019
C2 -23.5 80.5 -79.1 1.105 0.280 1.455
C3 -15.7 22.3 -43.6 -0.211 0.865 1.935
C4 196.9 206.0 167.3 1.322 0.422 -0.184
O5 -221.1 -175.7 -154.6 0.395 -0.187 -0.653
C6 86.9 72.7 -98.9 0.217 -0.174 -1.980
O7 -90.3 -92.0 77.9 0.987 0.610 -2.715
C8 -70.0 304.0 230.6 -0.853 -1.089 -2.706
C9 -87.1 227.2 15.3 -2.092 -1.123 -1.794
O10 101.2 -118.7 -51.6 -2.910 -0.063 -1.437
O11 -6.2 -129.3 46.2 -2.264 -2.208 -1.253
O12 62.5 -168.9 -21.8 -3.363 -2.313 -0.293
H13 29.4 -20.2 -19.2 3.157 0.562 1.810
H14 -20.5 -7.8 -64.1 2.319 0.938 3.262
H15 -20.5 -11.0 -17.0 2.382 2.054 1.930
H16 0.0 -96.5 18.5 1.209 -0.689 1.651
H17 4.9 4.6 -0.8 -1.065 0.397 1.424
H18 -0.5 -33.2 11.8 -0.234 1.980 1.677
H19 7.3 1.1 16.0 -0.403 0.717 2.977
H20 16.7 -51.5 6.1 1.182 1.609 -0.375
H21 -45.2 1.0 8.6 2.421 0.176 -0.493
H22 108.4 -350.4 -60.0 -0.654 -1.911 -2.822
H23 -36.0 78.4 -133.5 -1.090 -0.555 -3.455
H24 -54.2 190.1 7.1 -3.564 -1.477 -0.279